# Conformers (calculated, isolated molecules, atoms numbered as in the SMILES, hydrogens last, machine-learned potential, ±0.004 eV)

## CC(=N)C(=O)O

{"conformer": "1", "shape": "C1-C2-C4-O5 -1°; C2-C4-O6-H11 0°; hydrogen bond O6-H···N3 1.98 Å", "energy_above_the_lowest_ev": 0.000}
{"conformer": "2", "shape": "C1-C2-C4-O5 180°; C2-C4-O6-H11 180°", "energy_above_the_lowest_ev": 0.075}
{"conformer": "3", "shape": "C1-C2-C4-O5 0°; C2-C4-O6-H11 180°", "energy_above_the_lowest_ev": 0.089}
{"conformer": "4", "shape": "C1-C2-C4-O5 1°; C2-C4-O6-H11 180°", "energy_above_the_lowest_ev": 0.182}

## CC(=N)C(F)F

{"conformer": "1", "shape": "C1-C2-C4-F5 58°", "energy_above_the_lowest_ev": 0.000}
{"conformer": "2", "shape": "C1-C2-C4-F5 175°", "energy_above_the_lowest_ev": 0.045}

## CC(=N)C1CC1

{"conformer": "1", "shape": "C1-C2-C4-C5 -147°", "energy_above_the_lowest_ev": 0.000}
{"conformer": "2", "shape": "C1-C2-C4-C5 145°", "energy_above_the_lowest_ev": 0.055}
{"conformer": "3", "shape": "C1-C2-C4-C5 109°", "energy_above_the_lowest_ev": 0.064}

## CC(=N)C1CCC1

{"conformer": "1", "shape": "C1-C2-C4-C5 61°", "energy_above_the_lowest_ev": 0.000}
{"conformer": "2", "shape": "C1-C2-C4-C5 176°", "energy_above_the_lowest_ev": 0.005}
{"conformer": "3", "shape": "C1-C2-C4-C5 -180°", "energy_above_the_lowest_ev": 0.027}